**Geometry and vibrations (computed, gas phase, Å, at the energy minimum)**

**CC(=O)CC(=O)c1ccsc1Oc1ccccc1, C14H12O3S**

Vibrational wavenumbers, cm⁻¹: 20, 34, 56, 70, 87, 93, 118, 125, 150, 165, 226, 268, 278, 346, 357, 396, 419, 458, 482, 484, 504, 530, 572, 583, 618, 636, 646, 699, 705, 721, 752, 781, 825, 843, 848, 862, 885, 919, 922, 934, 984, 987, 1004, 1019, 1028, 1043, 1096, 1101, 1127, 1172, 1182, 1189, 1205, 1213, 1251, 1312, 1321, 1344, 1351, 1397, 1429, 1448, 1471, 1483, 1491, 1507, 1527, 1586, 1641, 1648, 1730, 1774, 3041, 3056, 3109, 3114, 3162, 3188, 3197, 3205, 3211, 3216, 3234, 3258
Zero-point energy: 595.0 kJ/mol
Entropy at 298.15 K (vibrations below 60 cm^-1 counted as 60): 546.1 J/(mol K)
Rotational constants (GHz): 0.572, 0.345, 0.247

30
CC(=O)CC(=O)c1ccsc1Oc1ccccc1 C14H12O3S
H 1.2726 0.4527 2.2575
H 1.3030 -1.9555 1.3340
H 2.5302 3.8685 -0.8485
C -0.5606 -2.2573 -0.8051
C -0.0327 -1.0537 -1.1984
C 1.7585 1.8773 -0.6941
O 0.7801 -0.2636 -0.4526
C -0.7468 3.0765 -0.5008
C 0.2735 -2.1574 1.6321
C -1.2728 -2.8807 -1.8783
H -1.7438 -2.3699 -3.9590
C -0.3893 -0.8526 2.0356
C -1.2650 -2.1493 -3.0207
H 0.8737 -0.4433 3.7174
O -0.9825 -3.9613 0.7379
C 0.4447 0.0838 2.8650
O -1.5285 -0.5960 1.7159
C 0.3923 3.8633 -0.6441
H -1.5196 1.0680 -0.3121
H 2.7173 1.3852 -0.7710
S -0.3835 -0.6787 -2.8472
C 0.6104 1.1138 -0.5562
H -0.1614 0.9185 3.2032
H 0.2922 -2.8149 2.5027
H 0.3050 4.9393 -0.6818
H -1.7188 3.5407 -0.4171
H -1.7728 -3.8286 -1.7599
C -0.6476 1.6911 -0.4493
C -0.4704 -2.8787 0.5312
C 1.6428 3.2626 -0.7363

**CC(=O)CC(=O)c1ncnc2nc(C(F)(F)[C@H](C)C#N)sc12, C13H10F2N4O2S**

Vibrational wavenumbers, cm⁻¹: 17, 21, 33, 43, 62, 75, 95, 105, 129, 138, 140, 153, 202, 214, 230, 232, 249, 272, 302, 323, 343, 359, 387, 414, 456, 462, 468, 536, 540, 548, 562, 574, 608, 626, 656, 683, 714, 731, 745, 812, 830, 842, 860, 888, 936, 974, 980, 1003, 1020, 1043, 1090, 1115, 1127, 1136, 1159, 1197, 1212, 1245, 1257, 1286, 1294, 1333, 1339, 1350, 1360, 1380, 1399, 1422, 1442, 1473, 1483, 1486, 1507, 1513, 1550, 1577, 1603, 1759, 1780, 2300, 3044, 3067, 3069, 3088, 3116, 3126, 3154, 3162, 3167, 3204
Zero-point energy: 580.2 kJ/mol
Entropy at 298.15 K (vibrations below 60 cm^-1 counted as 60): 627.0 J/(mol K)
Rotational constants (GHz): 0.668, 0.134, 0.127

32
CC(=O)CC(=O)c1ncnc2nc(C(F)(F)[C@H](C)C#N)sc12 C13H10F2N4O2S
H 2.9718 -0.5931 3.8345
F -2.3816 -1.9843 -2.8919
H 2.1434 0.5791 6.2058
H -1.7889 -0.5868 -6.3977
H -0.8769 3.2691 1.8563
H -2.0069 0.2775 -4.0549
H -2.6737 -1.7311 -5.3794
N -1.3351 0.4749 -1.5387
F -0.2859 -2.3932 -3.3077
C -0.5946 2.3427 1.3765
C -0.8186 0.9180 -0.3402
C 0.0131 0.1783 -4.5224
H -0.9793 -2.0363 -5.7964
N 1.0337 0.6895 -4.7025
C 2.1590 0.0543 3.5054
C -1.7074 -1.2667 -5.5540
S 0.3999 -1.3188 -0.7439
C 1.1573 0.7355 5.7693
N 0.3233 1.6022 2.0206
N -1.1921 2.0655 0.2256
C 1.7076 -0.3937 2.1442
C 0.1381 0.0642 0.2379
H 1.0691 1.7963 5.5311
C -1.2751 -0.4891 -4.3122
C 1.0114 -0.0520 4.5000
C 0.6897 0.4586 1.4533
C -0.7858 -0.6601 -1.8305
H 0.3823 0.4527 6.4743
H 2.5154 1.0836 3.4703
C -1.1766 -1.3952 -3.0878
O 2.1122 -1.3944 1.5946
O 0.0512 -0.7470 4.2605